## Acidities, computed (isolated molecules, 298.15 K, ±0.02 eV)

### C=CCNC(=O)NCF

{"ion_formed": "C=CC[N-]C(=O)NCF", "atom": "N", "deprotonation_enthalpy_ev": 15.261}
{"ion_formed": "C=CCNC(=O)[N-]CF", "atom": "N", "deprotonation_enthalpy_ev": 15.301}

### C=CCNC(=O)NCc1ccccc1

{"ion_formed": "C=CCNC(=O)[N-]Cc1ccccc1", "atom": "N", "deprotonation_enthalpy_ev": 15.378}
{"ion_formed": "C=CC[N-]C(=O)NCc1ccccc1", "atom": "N", "deprotonation_enthalpy_ev": 15.400}

### C=CCNC(=O)NS(C)(=O)=O

{"ion_formed": "C=CCNC(=O)[N-]S(C)(=O)=O", "atom": "N", "deprotonation_enthalpy_ev": 14.381}
{"ion_formed": "C=CC[N-]C(=O)NS(C)(=O)=O", "atom": "N", "deprotonation_enthalpy_ev": 14.896}
{"ion_formed": "C=CCNC(=O)NS([CH2-])(=O)=O", "atom": "C", "deprotonation_enthalpy_ev": 15.370}

### C=CCNC(N)=O

{"ion_formed": "C=CC[N-]C(N)=O", "atom": "N", "deprotonation_enthalpy_ev": 15.561}
{"ion_formed": "C=CCNC([NH-])=O", "atom": "N", "deprotonation_enthalpy_ev": 15.642}

### C=CNC(=O)NBr

{"ion_formed": "C=CNC(=O)[N-]Br", "atom": "N", "deprotonation_enthalpy_ev": 14.576}
{"ion_formed": "C=C[N-]C(=O)NBr", "atom": "N", "deprotonation_enthalpy_ev": 14.866}

### C=CNC(=O)NC#N

{"ion_formed": "C=CNC(=O)[N-]C#N", "atom": "N", "deprotonation_enthalpy_ev": 14.015}
{"ion_formed": "C=C[N-]C(=O)NC#N", "atom": "N", "deprotonation_enthalpy_ev": 14.554}

### C=CNC(=O)NCC(=O)O

{"ion_formed": "C=CNC(=O)NCC(=O)[O-]", "atom": "O", "deprotonation_enthalpy_ev": 14.193}
{"ion_formed": "C=C[N-]C(=O)NCC(=O)O", "atom": "N", "deprotonation_enthalpy_ev": 14.456}
{"ion_formed": "C=CNC(=O)[N-]CC(=O)O", "atom": "N", "deprotonation_enthalpy_ev": 14.571}
{"ion_formed": "C=CNC(=O)N[CH-]C(=O)O", "atom": "C", "deprotonation_enthalpy_ev": 15.205}

### C=CNC(=O)NN

{"ion_formed": "C=C[N-]C(=O)NN", "atom": "N", "deprotonation_enthalpy_ev": 15.132}
{"ion_formed": "C=CNC(=O)[N-]N", "atom": "N", "deprotonation_enthalpy_ev": 15.248}
{"ion_formed": "C=CNC(=O)N[NH-]", "atom": "N", "deprotonation_enthalpy_ev": 15.915}